Calculated conformers (isolated molecules, atoms numbered as in the SMILES, hydrogens last, ±0.004 eV):

**N#CCN1[C@@H]2OCC[C@@H](Cl)[C@H]2CN[C@]1(S)CO**

{"conformer": "1", "shape": "C2-C3-N4-C5 74°; N13-C14-S15-H30 -60°; N13-C14-C16-O17 59°; C14-C16-O17-H33 -49°; C3 on N4 axial; O6 on C5 equatorial; C9 on C11 equatorial; S15 on C14 axial; C16 on C14 equatorial; N4 on C5 equatorial; Cl10 on C9 axial; C12 on C11 equatorial; hydrogen bond O17-H···N13 2.29 Å", "delta_e_ev": 0.000}
{"conformer": "2", "shape": "C2-C3-N4-C5 -151°; N13-C14-S15-H30 162°; N13-C14-C16-O17 -51°; C14-C16-O17-H33 -120°; C3 on N4 axial; O6 on C5 equatorial; C9 on C11 equatorial; S15 on C14 axial; C16 on C14 equatorial; N4 on C5 equatorial; Cl10 on C9 axial; C12 on C11 equatorial", "delta_e_ev": 0.041}
{"conformer": "3", "shape": "C2-C3-N4-C5 -146°; N13-C14-S15-H30 -171°; N13-C14-C16-O17 171°; C14-C16-O17-H33 88°; C3 on N4 axial; O6 on C5 equatorial; C9 on C11 equatorial; S15 on C14 axial; C16 on C14 equatorial; N4 on C5 equatorial; Cl10 on C9 axial; C12 on C11 equatorial; hydrogen bond O17-H···N1 2.26 Å", "delta_e_ev": 0.108}
{"conformer": "4", "shape": "C2-C3-N4-C5 67°; N13-C14-S15-H30 70°; N13-C14-C16-O17 -48°; C14-C16-O17-H33 85°; C3 on N4 axial; O6 on C5 equatorial; C9 on C11 equatorial; S15 on C14 axial; C16 on C14 equatorial; N4 on C5 equatorial; Cl10 on C9 axial; C12 on C11 equatorial", "delta_e_ev": 0.133}
{"conformer": "5", "shape": "C2-C3-N4-C5 86°; N13-C14-S15-H30 -159°; N13-C14-C16-O17 -65°; C14-C16-O17-H33 -51°", "delta_e_ev": 0.182}

**C1=C[C@@H]([C@@H]2CO2)[C@@H](C2CCC2)CC1**

{"conformer": "1", "shape": "C2-C3-C4-C5 -82°; C3-C7-C8-C9 -64°", "delta_e_ev": 0.000}
{"conformer": "2", "shape": "C2-C3-C4-C5 33°; C3-C7-C8-C9 -165°", "delta_e_ev": 0.049}
{"conformer": "3", "shape": "C2-C3-C4-C5 -97°; C3-C7-C8-C9 -79°", "delta_e_ev": 0.050}
{"conformer": "4", "shape": "C2-C3-C4-C5 25°; C3-C7-C8-C9 -79°", "delta_e_ev": 0.054}
{"conformer": "5", "shape": "C2-C3-C4-C5 33°; C3-C7-C8-C9 -166°", "delta_e_ev": 0.115}